# Enthalpies of isomers of C14H17N5O2S, computed (isolated molecules, 298.15 K, ±1.3 kJ/mol)

isomer: ΔH relative to the lowest isomer listed (kJ/mol)
C#C[C@@]12C[C@H](N(C)/C=N/O)[C@]1(/N=N/c1ccsc1)OC[C@H]2N: 0.0
C#C[C@@]12C[C@@H](N(C)/C=N\O)[C@@]1(/N=N/c1ccsc1)OC[C@H]2N: 148.4
C#C[C@@]12C[C@@H](N(C)/C=N\O)[C@@]1(/N=N/c1ccsc1)OC[C@@H]2N: 163.6